## Geometry and vibrations (computed, isolated molecules, Å, at the energy minimum)

### Cc1c(S(N)(=O)=O)cnc(C(F)F)c1C(N)=O, C8H9F2N3O3S

Frequencies (harmonic, cm-1): 50, 54, 80, 90, 94, 121, 146, 156, 172, 193, 207, 230, 263, 280, 298, 336, 389, 410, 439, 460, 467, 483, 513, 546, 559, 570, 595, 619, 636, 644, 664, 735, 785, 823, 842, 901, 978, 1025, 1058, 1064, 1075, 1089, 1125, 1145, 1148, 1200, 1246, 1271, 1276, 1372, 1384, 1402, 1412, 1424, 1448, 1472, 1486, 1518, 1591, 1606, 1614, 1641, 1764, 3062, 3138, 3146, 3168, 3215, 3538, 3585, 3655, 3718
Zero-point energy: 484 kJ/mol
Entropy at 298.15 K (vibrations below 60 cm^-1 counted as 60): 542.5 J/(mol K)
Rotational constants (GHz): 0.851, 0.271, 0.229

26
Cc1c(S(N)(=O)=O)cnc(C(F)F)c1C(N)=O
F -1.86 -0.21 3.28
C 0.31 -2.09 -0.24
H 0.46 2.44 -0.54
C 0.16 0.32 -0.44
H 0.18 0.23 -4.18
C 0.45 -0.93 -1.00
C -0.38 -0.90 1.57
C 0.28 1.60 -1.21
O 2.18 -0.31 -2.84
C -0.71 1.63 1.49
N -0.17 -0.48 -3.55
H -0.65 1.80 -1.74
S 1.03 -1.14 -2.66
H 0.54 -3.05 -0.68
O -1.63 2.25 1.01
O 1.08 -2.54 -2.90
H -0.31 2.88 3.02
N 0.04 2.08 2.53
H -1.05 -2.03 3.26
C -0.28 0.32 0.89
H -0.72 -1.19 -4.02
F 0.21 -0.60 3.83
H 1.10 1.55 -1.93
N -0.09 -2.08 1.03
C -0.80 -1.01 3.01
H 0.65 1.45 3.02

### Cc1c(S(N)(=O)=O)csc1C(N)=O, C6H8N2O3S2

Frequencies (harmonic, cm-1): 53, 56, 75, 111, 133, 157, 198, 219, 234, 273, 308, 340, 361, 373, 411, 419, 482, 487, 523, 563, 568, 577, 638, 667, 679, 759, 810, 816, 887, 902, 1022, 1055, 1067, 1094, 1109, 1118, 1194, 1200, 1359, 1395, 1412, 1424, 1473, 1492, 1501, 1585, 1592, 1630, 1753, 3053, 3121, 3177, 3260, 3536, 3589, 3652, 3720
Zero-point energy: 393 kJ/mol
Entropy at 298.15 K (vibrations below 60 cm^-1 counted as 60): 484.9 J/(mol K)
Rotational constants (GHz): 1.336, 0.406, 0.336

21
Cc1c(S(N)(=O)=O)csc1C(N)=O
S 1.10 0.05 -2.21
O -2.80 -1.19 0.65
N -2.73 1.27 0.78
C 1.38 -0.08 -0.51
H 1.06 -0.47 2.13
H -1.26 0.16 -2.83
H -0.19 0.76 2.11
C 0.10 -0.20 1.70
H -3.15 1.02 1.67
H -0.66 -0.93 1.96
O -3.36 0.15 -1.37
C -0.58 0.07 -2.00
H 3.43 -1.21 -1.61
S -2.59 -0.05 -0.19
N 3.70 -0.62 -0.85
O 3.05 0.24 1.14
C 0.21 -0.10 0.21
H -3.21 2.03 0.32
C 2.77 -0.14 0.02
C -0.91 -0.01 -0.67
H 4.63 -0.75 -0.47

### Cc1c(S)cc(C[C@@H]2C[C@@H]2Cl)c2c(Nc3ccccc3)cccc12, C21H20ClNS

Frequencies (harmonic, cm-1): 15, 24, 34, 58, 61, 73, 92, 108, 119, 139, 174, 180, 182, 226, 227, 253, 259, 270, 281, 321, 352, 362, 376, 392, 415, 425, 467, 484, 503, 509, 533, 559, 589, 593, 609, 625, 646, 658, 675, 703, 738, 758, 769, 788, 809, 828, 835, 842, 845, 858, 879, 892, 898, 919, 954, 972, 977, 988, 993, 998, 1011, 1013, 1039, 1049, 1050, 1058, 1068, 1082, 1106, 1122, 1127, 1158, 1170, 1172, 1194, 1200, 1210, 1232, 1240, 1260, 1270, 1301, 1305, 1322, 1340, 1348, 1359, 1389, 1394, 1416, 1424, 1427, 1465, 1486, 1490, 1492, 1506, 1516, 1526, 1540, 1560, 1622, 1631, 1636, 1647, 1655, 2722, 3038, 3058, 3088, 3100, 3135, 3141, 3169, 3170, 3175, 3181, 3187, 3192, 3199, 3200, 3203, 3211, 3222, 3236, 3676
Zero-point energy: 927 kJ/mol
Entropy at 298.15 K (vibrations below 60 cm^-1 counted as 60): 646.9 J/(mol K)
Rotational constants (GHz): 0.338, 0.142, 0.108

44
Cc1c(S)cc(C[C@@H]2C[C@@H]2Cl)c2c(Nc3ccccc3)cccc12
C -0.88 -1.50 2.41
H -1.91 0.82 -1.16
C 2.98 1.63 1.00
C -1.42 -2.31 -2.15
C -1.12 0.26 -1.65
C 2.38 1.35 2.20
C -2.88 -2.67 3.10
C 2.26 1.53 -0.21
H 4.02 1.93 0.98
H 0.53 0.86 3.19
C -2.43 -1.95 -1.10
C 2.93 1.85 -1.44
C 1.03 1.01 2.24
H 4.44 3.22 -0.77
H 5.03 1.58 -1.03
C -1.14 -1.19 -1.17
S 3.04 2.04 -4.16
H -1.36 0.29 -2.71
C 0.29 0.90 1.09
H -1.72 1.15 0.65
C 2.25 1.68 -2.62
C -3.65 -1.63 2.58
Cl -3.91 -1.15 -1.60
H 0.20 -1.47 2.33
C 0.24 0.89 -1.46
C -1.64 -0.46 1.89
H -3.36 -3.52 3.56
H -1.65 -2.02 -3.16
N -1.09 0.62 1.22
C 0.90 1.10 -0.20
H -0.89 -3.40 3.40
H -3.64 0.27 1.57
C 4.35 2.35 -1.41
H -0.89 -3.24 -2.03
H 4.69 2.63 -2.40
H -2.60 -2.60 -0.26
C 0.93 1.18 -2.61
C -1.50 -2.59 3.00
H 1.98 1.75 -4.92
H 2.95 1.42 3.13
H -4.73 -1.67 2.63
H -0.46 -1.42 -0.37
C -3.04 -0.53 1.98
H 0.44 1.00 -3.56

### Cc1c(S)cccc1N(C)C, C9H13NS

Frequencies (harmonic, cm-1): 75, 110, 174, 178, 195, 231, 237, 249, 313, 322, 336, 362, 380, 419, 504, 511, 534, 606, 627, 730, 796, 802, 822, 899, 934, 979, 980, 1039, 1058, 1077, 1105, 1123, 1167, 1181, 1188, 1216, 1231, 1266, 1312, 1353, 1405, 1444, 1466, 1479, 1489, 1491, 1502, 1503, 1510, 1517, 1530, 1619, 1630, 2715, 2960, 2970, 3021, 3080, 3082, 3089, 3133, 3139, 3148, 3185, 3200, 3216
Zero-point energy: 527 kJ/mol
Entropy at 298.15 K (vibrations below 60 cm^-1 counted as 60): 432.3 J/(mol K)
Rotational constants (GHz): 1.733, 0.669, 0.513

24
Cc1c(S)cccc1N(C)C
H -0.47 -0.83 3.41
C 0.42 0.73 -0.67
H -1.60 0.80 -3.41
H 2.11 1.64 -2.72
H 1.94 -1.07 0.74
H 1.61 -1.45 2.43
C 1.70 1.31 -0.15
C -2.09 -0.16 -1.56
H 2.58 0.78 -0.53
C -0.03 1.01 -1.96
C -1.28 0.57 -2.41
H -2.27 -1.10 0.36
C -0.93 -0.80 2.42
C -1.64 -0.50 -0.28
H -1.35 -1.79 2.22
H -3.06 -0.50 -1.89
C 1.17 -1.38 1.44
N 0.09 -0.40 1.46
H 0.81 -2.37 1.14
H -1.73 -0.06 2.43
C -0.39 -0.07 0.16
S 0.88 2.02 -3.09
H 1.79 2.35 -0.47
H 1.72 1.27 0.93

### Cc1c(S)ccnc1C(=O)c1nn(CNP(C)C)nc1S(N)(=O)=O, C12H17N6O3PS2

Frequencies (harmonic, cm-1): 10, 16, 22, 35, 52, 57, 73, 94, 110, 114, 128, 147, 162, 177, 197, 203, 216, 222, 237, 242, 247, 263, 269, 277, 285, 335, 344, 363, 380, 385, 402, 439, 467, 478, 489, 510, 529, 543, 557, 587, 598, 651, 680, 686, 694, 714, 721, 743, 758, 772, 783, 810, 824, 836, 844, 876, 901, 906, 952, 959, 971, 980, 1028, 1042, 1057, 1059, 1110, 1113, 1166, 1176, 1209, 1222, 1234, 1251, 1264, 1302, 1318, 1328, 1332, 1367, 1379, 1416, 1426, 1437, 1442, 1448, 1460, 1465, 1468, 1474, 1476, 1477, 1489, 1490, 1503, 1515, 1593, 1599, 1615, 1723, 2715, 3013, 3025, 3038, 3096, 3097, 3100, 3112, 3123, 3139, 3162, 3164, 3176, 3198, 3493, 3531, 3639
Zero-point energy: 799 kJ/mol
Entropy at 298.15 K (vibrations below 60 cm^-1 counted as 60): 708.6 J/(mol K)
Rotational constants (GHz): 0.206, 0.145, 0.095

41
Cc1c(S)ccnc1C(=O)c1nn(CNP(C)C)nc1S(N)(=O)=O
H 1.28 1.18 -5.74
H 2.81 0.79 -4.94
C 1.83 1.26 -4.81
C 1.41 -3.71 1.09
C -1.58 1.09 -2.68
H 1.94 -4.62 0.85
H 2.61 -2.47 -0.18
H -0.25 2.42 3.32
H -2.21 -3.25 2.95
O -1.77 4.56 1.26
C -1.48 -2.50 3.23
C -0.32 -2.52 2.27
H 0.40 3.74 2.46
H -1.80 0.04 -2.89
H 3.00 0.40 -2.23
N 1.17 -1.35 0.75
H -0.19 2.46 -3.27
C 0.15 -1.38 1.62
H -2.42 1.72 -2.96
H -1.14 -2.73 4.24
H 2.15 1.93 -1.99
C 2.02 0.85 -2.07
C -1.39 2.08 0.67
H 0.66 -6.00 2.18
N -1.73 2.33 -0.59
H 1.99 2.31 -4.57
N -1.49 1.19 -1.21
S -0.22 -5.18 2.77
C -0.92 0.75 0.75
P 0.93 0.39 -3.47
N -0.41 3.31 2.88
N -1.00 0.22 -0.47
N -0.39 1.48 -3.36
H -1.97 -1.53 3.26
O -0.46 0.42 3.03
H 1.62 0.46 -1.14
O -2.79 2.79 2.68
S -1.71 3.30 1.92
C -0.43 -0.02 1.90
C 1.78 -2.51 0.51
C 0.34 -3.72 1.98

### Cc1c(S)n[nH]c1[P@@](C)[C@@H](C)[Si](C)(C)COC(F)(F)F, C11H20F3N2OPSSi

Frequencies (harmonic, cm-1): 22, 26, 37, 45, 50, 69, 88, 100, 114, 130, 134, 140, 149, 151, 153, 164, 173, 180, 195, 201, 220, 233, 248, 252, 270, 293, 303, 323, 344, 361, 430, 438, 444, 463, 559, 577, 593, 598, 622, 646, 676, 678, 690, 699, 701, 716, 722, 740, 763, 774, 812, 858, 870, 888, 898, 902, 908, 962, 970, 1034, 1058, 1064, 1070, 1078, 1148, 1154, 1196, 1203, 1251, 1264, 1267, 1279, 1286, 1293, 1300, 1323, 1351, 1375, 1407, 1416, 1427, 1458, 1459, 1466, 1469, 1470, 1476, 1483, 1494, 1499, 1508, 1515, 1520, 1566, 2718, 2982, 3025, 3028, 3031, 3035, 3039, 3044, 3090, 3092, 3101, 3108, 3110, 3112, 3114, 3124, 3129, 3135, 3152, 3628
Zero-point energy: 803 kJ/mol
Entropy at 298.15 K (vibrations below 60 cm^-1 counted as 60): 710.4 J/(mol K)
Rotational constants (GHz): 0.321, 0.185, 0.152

40
Cc1c(S)n[nH]c1[P@@](C)[C@@H](C)[Si](C)(C)COC(F)(F)F
H 2.25 -1.09 4.77
Si -1.86 -0.06 -0.62
C 2.15 -0.68 2.53
C -2.19 1.80 -0.41
H 2.60 -2.31 -0.42
H -3.35 -0.12 -2.61
H 4.08 -1.57 0.20
H 2.73 -0.81 -2.01
H 3.21 -2.77 1.16
F -2.91 3.91 1.27
C -1.64 3.63 0.96
C 1.54 0.20 0.59
N 1.06 0.89 1.66
C -1.87 -0.90 1.04
H 0.35 -2.19 -0.59
H -3.14 -1.73 -1.92
C 2.28 -0.85 1.14
F -1.33 4.41 -0.08
H 2.34 0.53 -3.10
C 3.08 -1.93 0.48
C -0.25 -0.35 -1.57
F -0.88 3.97 1.98
H -2.80 -0.68 1.56
H -1.80 -1.98 0.92
H -3.26 1.96 -0.22
H -0.77 -2.44 -1.93
H 0.43 1.68 1.61
H 0.92 -2.07 -2.26
H -4.22 -0.58 -1.14
C 2.53 0.25 -2.06
O -1.44 2.33 0.71
H -0.48 -0.02 -2.59
N 1.40 0.38 2.85
P 1.10 0.81 -1.06
H -1.91 2.35 -1.31
C -3.27 -0.67 -1.67
H 3.41 0.79 -1.72
C 0.08 -1.85 -1.59
S 2.87 -1.70 3.75
H -1.04 -0.58 1.68